Tautomers (calculated, gas phase, 298.15 K, ±0.5 kcal/mol):

| tautomer A | tautomer B | ΔH (A to B) (kcal/mol) | ΔG (A to B) (kcal/mol) |
| --- | --- | --- | --- |
| C#CN1CCOC(C=O)C1 | C#CN1CCOC(=CO)C1 | 5.4 | 5.8 |
| CCCC(=O)N(C)CC(=O)OC | CCC=C(O)N(C)CC(=O)OC | 23.8 | 24.3 |
| CCCC(=O)N(C)CC(=O)OC | CCC=C(O)N(C)C=C(O)OC | 47.9 | 47.8 |
| CCCC(=O)N(C)CC(=O)OC | CCCC(=O)N(C)C=C(O)OC | 22.7 | 23.3 |
| N#CC1CC(CN)C(=O)O1 | N#CC1CC(CN)=C(O)O1 | 21.3 | 21.3 |
| OCc1cnc(S)nc1 | OCc1cnc(=S)[nH]c1 | 7.1 | 7.3 |